Vibrations (calculated, isolated molecules, harmonic)

O=C(Cc1ccco1)/N=C\CO, C8H9NO3:

Frequencies (harmonic, cm-1): 21, 50, 55, 99, 133, 192, 203, 289, 332, 398, 433, 490, 592, 609, 627, 652, 712, 749, 800, 822, 832, 881, 899, 914, 928, 963, 974, 1032, 1077, 1094, 1105, 1161, 1180, 1236, 1242, 1250, 1293, 1324, 1375, 1408, 1424, 1456, 1458, 1519, 1550, 1649, 1707, 1738, 3033, 3074, 3117, 3134, 3137, 3260, 3271, 3293, 3732
Zero-point energy: 431 kJ/mol
Entropy at 298.15 K (vibrations below 60 cm^-1 counted as 60): 441.0 J/(mol K)
Rotational constants (GHz): 1.700, 0.643, 0.565

O=C(Cc1ccco1)/N=C\Oc1ccccc1, C13H11NO3:

Frequencies (harmonic, cm-1): 16, 32, 44, 64, 76, 82, 110, 143, 252, 282, 319, 342, 399, 418, 428, 476, 533, 578, 611, 622, 646, 681, 700, 707, 748, 769, 805, 808, 835, 841, 875, 883, 901, 919, 936, 966, 977, 983, 1004, 1019, 1030, 1045, 1097, 1103, 1132, 1151, 1173, 1183, 1188, 1226, 1244, 1268, 1294, 1323, 1324, 1352, 1412, 1427, 1456, 1492, 1529, 1546, 1638, 1642, 1646, 1746, 1786, 3071, 3136, 3161, 3187, 3195, 3202, 3210, 3217, 3254, 3266, 3292
Zero-point energy: 565 kJ/mol
Entropy at 298.15 K (vibrations below 60 cm^-1 counted as 60): 510.8 J/(mol K)
Rotational constants (GHz): 0.783, 0.364, 0.296

O=C(Cc1cccs1)/N=C\Br, C7H6BrNOS:

Frequencies (harmonic, cm-1): 30, 46, 60, 98, 104, 214, 275, 297, 400, 425, 497, 548, 582, 620, 672, 690, 712, 756, 783, 824, 854, 871, 890, 916, 956, 1058, 1092, 1114, 1185, 1242, 1291, 1315, 1325, 1397, 1469, 1477, 1576, 1707, 1786, 3067, 3133, 3186, 3207, 3226, 3257
Zero-point energy: 306 kJ/mol
Entropy at 298.15 K (vibrations below 60 cm^-1 counted as 60): 441.7 J/(mol K)
Rotational constants (GHz): 0.954, 0.626, 0.485

O=C(Cc1cccs1)/N=C/C(F)F, C8H7F2NOS:

Frequencies (harmonic, cm-1): 20, 26, 38, 74, 94, 112, 143, 249, 286, 316, 384, 437, 466, 501, 552, 580, 600, 628, 679, 715, 754, 796, 841, 869, 874, 920, 938, 981, 1060, 1095, 1108, 1117, 1132, 1170, 1188, 1249, 1294, 1305, 1335, 1381, 1396, 1422, 1468, 1480, 1579, 1742, 1786, 3069, 3086, 3132, 3132, 3210, 3228, 3256
Zero-point energy: 367 kJ/mol
Entropy at 298.15 K (vibrations below 60 cm^-1 counted as 60): 472.5 J/(mol K)
Rotational constants (GHz): 0.909, 0.511, 0.388

O=C(Cc1cccs1)/N=C/Cl, C7H6ClNOS:

Frequencies (harmonic, cm-1): 14, 28, 47, 88, 149, 170, 256, 291, 333, 454, 494, 544, 579, 612, 673, 714, 749, 777, 838, 852, 869, 881, 919, 933, 966, 1060, 1096, 1124, 1187, 1246, 1293, 1308, 1348, 1396, 1467, 1481, 1581, 1690, 1784, 3070, 3132, 3133, 3210, 3227, 3255
Zero-point energy: 307 kJ/mol
Entropy at 298.15 K (vibrations below 60 cm^-1 counted as 60): 439.2 J/(mol K)
Rotational constants (GHz): 1.102, 0.612, 0.466

O=C(Cc1cccs1)/N=C\Cl, C7H6ClNOS:

Frequencies (harmonic, cm-1): 32, 53, 60, 99, 126, 218, 278, 302, 423, 464, 498, 562, 587, 644, 682, 712, 742, 758, 790, 838, 862, 872, 908, 917, 958, 1059, 1093, 1115, 1187, 1244, 1292, 1315, 1351, 1397, 1468, 1478, 1576, 1708, 1787, 3066, 3132, 3191, 3207, 3226, 3256
Zero-point energy: 308 kJ/mol
Entropy at 298.15 K (vibrations below 60 cm^-1 counted as 60): 432.8 J/(mol K)
Rotational constants (GHz): 1.245, 0.715, 0.604